# Tautomeric equilibria, computed (gas phase, 298.15 K, ±0.04 eV)

{"tautomer_a": "C#CC1(C(=O)NC(C(=N)O)(c2ncncn2)N(C)C)CC(F)CS1", "tautomer_b": "C#CC1(C(=O)NC(C(N)=O)(c2ncncn2)N(C)C)CC(F)CS1", "delta_h_a_to_b_ev": -0.793, "delta_g_a_to_b_ev": -0.798}
{"tautomer_a": "C#CC1(C(O)=NC(C(=N)O)(c2ncncn2)N(C)C)CC(F)CS1", "tautomer_b": "C#CC1(C(=O)NC(C(N)=O)(c2ncncn2)N(C)C)CC(F)CS1", "delta_h_a_to_b_ev": -1.074, "delta_g_a_to_b_ev": -1.103}
{"tautomer_a": "C#CC1(C(O)=NC(C(N)=O)(c2ncncn2)N(C)C)CC(F)CS1", "tautomer_b": "C#CC1(C(=O)NC(C(N)=O)(c2ncncn2)N(C)C)CC(F)CS1", "delta_h_a_to_b_ev": -0.509, "delta_g_a_to_b_ev": -0.514}